# Calculated conformers of C#CC(=O)CCC(=O)C=C (isolated molecules, atoms numbered as in the SMILES, hydrogens last, ±0.004 eV)

conformer  shape                                                                    ΔE (eV)
1          C2-C3-C5-C6 170°; C3-C5-C6-C7 -70°; C5-C6-C7-O8 -8°; C6-C7-C9-C10 0°     0.000
2          C2-C3-C5-C6 174°; C3-C5-C6-C7 -70°; C5-C6-C7-O8 -13°; C6-C7-C9-C10 179°  0.013
3          C2-C3-C5-C6 -180°; C3-C5-C6-C7 180°; C5-C6-C7-O8 0°; C6-C7-C9-C10 0°     0.015
4          C2-C3-C5-C6 180°; C3-C5-C6-C7 180°; C5-C6-C7-O8 0°; C6-C7-C9-C10 -180°   0.033